# Calculated electron affinities of radicals (isolated molecules, 298.15 K, ±0.02 eV)

{"radical": "[NH]C1CCCCC1Cc1ccccc1", "anion": "[NH-]C1CCCCC1Cc1ccccc1", "electron_affinity_ev": 1.089}
{"radical": "[NH]C1CCCCC1F", "anion": "[NH-]C1CCCCC1F", "electron_affinity_ev": 1.110}
{"radical": "[NH]C1CCCCC1N", "anion": "[NH-]C1CCCCC1N", "electron_affinity_ev": 1.060}
{"radical": "NC1CCCCC1[S]", "anion": "NC1CCCCC1[S-]", "electron_affinity_ev": 2.295}
{"radical": "[NH]C1CCCCC1[N+](=O)[O-]", "anion": "[NH-]C1CCCCC1[N+](=O)[O-]", "electron_affinity_ev": 1.488}
{"radical": "[NH]C1CCCCC1c1ccccc1", "anion": "[NH-]C1CCCCC1c1ccccc1", "electron_affinity_ev": 1.089}